## Conformers (calculated, isolated molecules, atoms numbered as in the SMILES, hydrogens last, machine-learned potential, ±0.4 kJ/mol)

### C#CCC[C@@](N)(C#N)[C@@H]1CO1

conformer  shape                                                                      ΔE (kJ/mol)
1          C2-C3-C4-C5 -75°; C3-C4-C5-N6 -178°; C4-C5-N6-H17 65°; C4-C5-C9-C10 -107°  0.00
2          C2-C3-C4-C5 -179°; C3-C4-C5-N6 180°; C4-C5-N6-H17 63°; C4-C5-C9-C10 -105°  0.21
3          C2-C3-C4-C5 69°; C3-C4-C5-N6 -67°; C4-C5-N6-H17 -64°; C4-C5-C9-C10 152°    3.91
4          C2-C3-C4-C5 -173°; C3-C4-C5-N6 59°; C4-C5-N6-H17 64°; C4-C5-C9-C10 -100°   5.03
5          C2-C3-C4-C5 179°; C3-C4-C5-N6 -61°; C4-C5-N6-H17 -59°; C4-C5-C9-C10 152°   5.77

### C#CCC[C@@](N)(C#N)CC=C

conformer  shape                                                                                             ΔE (kJ/mol)
1          C2-C3-C4-C5 -179°; C3-C4-C5-N6 -60°; C4-C5-N6-H17 -170°; C4-C5-C9-C10 -178°; C5-C9-C10-C11 -113°  0.00
2          C2-C3-C4-C5 -173°; C3-C4-C5-N6 63°; C4-C5-N6-H17 63°; C4-C5-C9-C10 -57°; C5-C9-C10-C11 123°       4.28
3          C2-C3-C4-C5 -177°; C3-C4-C5-N6 -62°; C4-C5-N6-H17 -180°; C4-C5-C9-C10 176°; C5-C9-C10-C11 102°    5.84
4          C2-C3-C4-C5 177°; C3-C4-C5-N6 -179°; C4-C5-N6-H17 173°; C4-C5-C9-C10 172°; C5-C9-C10-C11 103°     6.23
5          C2-C3-C4-C5 177°; C3-C4-C5-N6 -62°; C4-C5-N6-H17 -73°; C4-C5-C9-C10 60°; C5-C9-C10-C11 105°       8.68

### C#CCC[C@@](N)(C#N)OC

conformer  shape                                                                        ΔE (kJ/mol)
1          C2-C3-C4-C5 -180°; C3-C4-C5-N6 -179°; C4-C5-N6-H16 174°; C4-C5-O9-C10 -178°  0.00
2          C2-C3-C4-C5 -67°; C3-C4-C5-N6 75°; C4-C5-N6-H16 177°; C4-C5-O9-C10 -177°     2.08
3          C2-C3-C4-C5 -179°; C3-C4-C5-N6 -59°; C4-C5-N6-H16 -62°; C4-C5-O9-C10 -62°    3.38
4          C2-C3-C4-C5 179°; C3-C4-C5-N6 179°; C4-C5-N6-H16 -42°; C4-C5-O9-C10 -175°    3.71
5          C2-C3-C4-C5 177°; C3-C4-C5-N6 62°; C4-C5-N6-H16 -69°; C4-C5-O9-C10 -176°     4.77

### C#CCC[C@@](N)(C#N)S(C)(=O)=O

conformer  shape                                                                      ΔE (kJ/mol)
1          C2-C3-C4-C5 179°; C3-C4-C5-N6 -62°; C4-C5-N6-H18 -177°; C4-C5-S9-C10 -68°  0.00
2          C2-C3-C4-C5 178°; C3-C4-C5-N6 -64°; C4-C5-N6-H18 70°; C4-C5-S9-C10 -173°   5.96
3          C2-C3-C4-C5 -53°; C3-C4-C5-N6 -40°; C4-C5-N6-H18 68°; C4-C5-S9-C10 -172°   6.32
4          C2-C3-C4-C5 -175°; C3-C4-C5-N6 57°; C4-C5-N6-H18 -78°; C4-C5-S9-C10 -160°  9.73
5          C2-C3-C4-C5 -65°; C3-C4-C5-N6 68°; C4-C5-N6-H18 178°; C4-C5-S9-C10 -162°   9.77

### C#CCC[C@@](N)(S)C#N

conformer  shape                                                                      ΔE (kJ/mol)
1          C2-C3-C4-C5 -178°; C3-C4-C5-N6 60°; C4-C5-N6-H15 -174°; C4-C5-S7-H17 175°  0.00
2          C2-C3-C4-C5 -179°; C3-C4-C5-N6 62°; C4-C5-N6-H15 62°; C4-C5-S7-H17 60°     0.91
3          C2-C3-C4-C5 -68°; C3-C4-C5-N6 68°; C4-C5-N6-H15 61°; C4-C5-S7-H17 -176°    4.45
4          C2-C3-C4-C5 -177°; C3-C4-C5-N6 178°; C4-C5-N6-H15 61°; C4-C5-S7-H17 -176°  5.56
5          C2-C3-C4-C5 -176°; C3-C4-C5-N6 -57°; C4-C5-N6-H15 67°; C4-C5-S7-H17 59°    5.93

### C=C(C)[C@@](N)(C#N)CCOC

conformer  shape                                                                                                                          ΔE (kJ/mol)
1          C1-C2-C4-N5 121°; C2-C4-N5-H17 66°; C2-C4-C8-C9 -167°; C4-C8-C9-O10 -62°; C8-C9-O10-C11 180°; hydrogen bond N5-H···O10 2.06 Å  0.00
2          C1-C2-C4-N5 7°; C2-C4-N5-H17 62°; C2-C4-C8-C9 55°; C4-C8-C9-O10 174°; C8-C9-O10-C11 -179°                                      0.68
3          C1-C2-C4-N5 17°; C2-C4-N5-H17 58°; C2-C4-C8-C9 -179°; C4-C8-C9-O10 174°; C8-C9-O10-C11 179°                                    2.55
4          C1-C2-C4-N5 -115°; C2-C4-N5-H17 64°; C2-C4-C8-C9 -59°; C4-C8-C9-O10 -178°; C8-C9-O10-C11 -78°                                  3.16
5          C1-C2-C4-N5 35°; C2-C4-N5-H17 60°; C2-C4-C8-C9 -57°; C4-C8-C9-O10 -175°; C8-C9-O10-C11 -180°                                   4.93